Conformers, computed (isolated molecules, atoms numbered as in the SMILES, hydrogens last, from a machine-learned potential, ±0.004 eV)

**O=C([C@@H]1CCNC1)[C@@H]1COC[C@H]2[C@H]3CCCN[C@H]3CO[C@H]21**

conformer  shape                               ΔE (eV)
1          O1-C2-C3-C4 102°; O1-C2-C8-C9 85°   0.000
2          O1-C2-C3-C4 31°; O1-C2-C8-C9 7°     0.005
3          O1-C2-C3-C4 46°; O1-C2-C8-C9 106°   0.025
4          O1-C2-C3-C4 8°; O1-C2-C8-C9 6°      0.051
5          O1-C2-C3-C4 -134°; O1-C2-C8-C9 67°  0.066

**OC(O)(CCl)C[C@@H]1CO1**

conformer  shape                                                                                                                        ΔE (eV)
1          H10-O1-C2-O3 -60°; O1-C2-O3-H11 -76°; O1-C2-C4-Cl5 -57°; O1-C2-C6-C7 54°; C2-C6-C7-C8 132°; hydrogen bond O3-H···O9 2.00 Å   0.000
2          H10-O1-C2-O3 -73°; O1-C2-O3-H11 74°; O1-C2-C4-Cl5 -62°; O1-C2-C6-C7 178°; C2-C6-C7-C8 148°                                   0.011
3          H10-O1-C2-O3 -82°; O1-C2-O3-H11 -47°; O1-C2-C4-Cl5 177°; O1-C2-C6-C7 -66°; C2-C6-C7-C8 131°; hydrogen bond O1-H···O9 1.96 Å  0.014
4          H10-O1-C2-O3 70°; O1-C2-O3-H11 46°; O1-C2-C4-Cl5 52°; O1-C2-C6-C7 59°; C2-C6-C7-C8 150°                                      0.035
5          H10-O1-C2-O3 -71°; O1-C2-O3-H11 -42°; O1-C2-C4-Cl5 -52°; O1-C2-C6-C7 179°; C2-C6-C7-C8 149°                                  0.040

**C=C[C@H](C[C@H](C=C)C(C)(C)C)Oc1ccccc1**

conformer  shape                                                                                      ΔE (eV)
1          C1-C2-C3-C4 -107°; C2-C3-C4-C5 180°; C3-C4-C5-C6 -64°; C4-C5-C6-C7 110°; C4-C5-C8-C9 178°  0.000
2          C1-C2-C3-C4 -106°; C2-C3-C4-C5 177°; C3-C4-C5-C6 -69°; C4-C5-C6-C7 -24°; C4-C5-C8-C9 56°   0.061
3          C1-C2-C3-C4 119°; C2-C3-C4-C5 173°; C3-C4-C5-C6 -70°; C4-C5-C6-C7 -21°; C4-C5-C8-C9 175°   0.109
4          C1-C2-C3-C4 121°; C2-C3-C4-C5 173°; C3-C4-C5-C6 -71°; C4-C5-C6-C7 -21°; C4-C5-C8-C9 -66°   0.109
5          C1-C2-C3-C4 125°; C2-C3-C4-C5 -55°; C3-C4-C5-C6 -67°; C4-C5-C6-C7 129°; C4-C5-C8-C9 -60°   0.131

**CN(COc1cccnc1)[C@@H]1C[C@H]2[C@@H]1C[C@@H]2S(N)(=O)=O**

conformer  shape                                                                                            ΔE (eV)
1          C1-N2-C3-O4 64°; N2-C3-O4-C5 178°; C3-O4-C5-C6 2°; C1-N2-C11-C12 170°; C15-C16-S17-N18 -169°     0.000
2          C1-N2-C3-O4 -64°; N2-C3-O4-C5 -178°; C3-O4-C5-C6 -1°; C1-N2-C11-C12 -68°; C15-C16-S17-N18 -169°  0.005
3          C1-N2-C3-O4 60°; N2-C3-O4-C5 90°; C3-O4-C5-C6 48°; C1-N2-C11-C12 170°; C15-C16-S17-N18 70°       0.041
4          C1-N2-C3-O4 65°; N2-C3-O4-C5 178°; C3-O4-C5-C6 3°; C1-N2-C11-C12 169°; C15-C16-S17-N18 -171°     0.060

**O[C@@H]1c2scnc2CC[C@@H]1NCc1cccc(Br)c1**

conformer  shape                                                                                                                ΔE (eV)
1          H20-O1-C2-C3 88°; C9-C10-N11-C12 67°; C10-N11-C12-C13 67°; N11-C12-C13-C14 55°; hydrogen bond O1-H···N11 2.11 Å      0.000
2          H20-O1-C2-C3 83°; C9-C10-N11-C12 85°; C10-N11-C12-C13 -62°; N11-C12-C13-C14 110°; hydrogen bond O1-H···N11 2.10 Å    0.005
3          H20-O1-C2-C3 88°; C9-C10-N11-C12 66°; C10-N11-C12-C13 68°; N11-C12-C13-C14 -126°; hydrogen bond O1-H···N11 2.12 Å    0.006
4          H20-O1-C2-C3 86°; C9-C10-N11-C12 69°; C10-N11-C12-C13 178°; N11-C12-C13-C14 -64°; hydrogen bond O1-H···N11 2.10 Å    0.012
5          H20-O1-C2-C3 148°; C9-C10-N11-C12 165°; C10-N11-C12-C13 -57°; N11-C12-C13-C14 -73°; hydrogen bond O1-H···N11 2.07 Å  0.022

**O[C@@H]1c2scnc2CC[C@H]1NCc1cccc(Br)c1**

conformer  shape                                                                                ΔE (eV)
1          H20-O1-C2-C3 166°; C9-C10-N11-C12 -76°; C10-N11-C12-C13 -72°; N11-C12-C13-C14 127°   0.000
2          H20-O1-C2-C3 168°; C9-C10-N11-C12 -75°; C10-N11-C12-C13 176°; N11-C12-C13-C14 56°    0.013
3          H20-O1-C2-C3 168°; C9-C10-N11-C12 -73°; C10-N11-C12-C13 177°; N11-C12-C13-C14 -108°  0.016
4          H20-O1-C2-C3 53°; C9-C10-N11-C12 -77°; C10-N11-C12-C13 -172°; N11-C12-C13-C14 -57°   0.039
5          H20-O1-C2-C3 62°; C9-C10-N11-C12 -175°; C10-N11-C12-C13 63°; N11-C12-C13-C14 -134°   0.076